## Reaction energies (computed, gas phase, 298.15 K, ±0.02 eV)

reaction: type | heat of reaction (eV)
- N#CC1CCNC1 + chlorine, ClCl ⇌ N#CC1CCNC1Cl + hydrogen chloride, Cl: chlorination of a saturated carbon | -1.504
- N#CC1CCNC1 + chlorine, ClCl ⇌ N#CC1(Cl)CCNC1 + hydrogen chloride, Cl: chlorination of a saturated carbon | -1.177
- N#CC1CCNC1 + water, O ⇌ NC(=O)C1CCNC1: addition of water to the C≡N bond | -0.839
- N#CC1CCNC1 + methane, C ⇌ hydrogen cyanide, C#N + CC1CCNC1: exchange of groups with methane | 0.429